## Reaction energies, computed (gas phase, 298.15 K, from a machine-learned potential, ±0.019 eV)

reaction                   type                               reaction enthalpy (eV)  ΔG (eV)
O=NOCCl + O = O=NOCO + Cl  exchange of chlorine for hydroxyl  -0.020                  0.011